## Geometry, computed (gas phase, Å, at the energy minimum)

### C1CCC(CCC[C@H]2CSC[C@@H]3OCN[C@@H]23)C1, C14H25NOS

42
C14H25NOS
C 2.60 -0.64 -2.24
C 0.05 0.03 1.79
H 0.16 0.76 -3.70
C 0.27 -1.25 -1.44
C 1.10 0.29 -3.96
H 2.88 -0.49 -1.20
H 0.56 -2.81 -0.01
H 1.01 1.94 1.55
C -1.92 2.47 1.45
C 1.39 -1.56 -2.43
H -2.22 1.07 5.17
H 1.20 0.90 0.15
H 1.57 -1.42 0.29
C -0.45 -1.19 1.01
H 1.35 0.61 -4.97
C 0.56 -1.72 -0.01
C -2.58 0.46 4.34
H 0.94 -0.29 2.35
H 1.81 1.40 -2.22
C 0.50 1.21 0.93
H -3.40 -0.17 4.67
H 0.06 -0.18 -1.44
H 3.47 -1.07 -2.75
H -2.67 0.47 1.48
C -2.20 1.18 2.18
O -3.05 1.36 3.31
H -0.67 -1.98 1.74
C 0.98 -1.24 -3.86
H 1.68 -1.71 -4.56
H 1.68 -2.61 -2.32
C -0.95 0.58 2.79
H -0.45 1.38 3.35
H -1.89 -1.14 3.32
H -0.02 -1.60 -4.11
C 2.20 0.68 -2.94
H -0.65 -1.73 -1.77
H -1.44 3.20 2.10
H -1.38 -0.96 0.50
N -1.50 -0.33 3.80
H -2.82 2.91 1.02
H 3.06 1.15 -3.42
S -0.84 2.07 0.04

Rotational constants (GHz): 0.933, 0.214, 0.192

### O=C(CF)c1cccc(Cc2ccccc2)c1, C15H13FO

30
C15H13FO
H 3.95 -0.56 2.39
H 0.17 -1.19 -0.63
C -2.58 0.25 -2.00
H -0.06 2.18 1.46
C 0.82 1.58 1.68
H -3.06 0.83 1.30
C -2.58 0.47 0.39
C -1.37 -0.44 -1.93
H 4.18 1.88 2.03
H -3.02 0.42 -2.97
O -1.09 -0.44 -4.28
C 2.07 2.18 1.73
C 0.47 -1.80 -3.17
H 1.36 -1.25 -2.88
C -1.37 -0.21 0.48
F 0.29 -2.85 -2.28
C 3.07 0.05 2.19
C -0.69 -0.43 1.81
C -3.19 0.69 -0.84
C -0.77 -0.66 -0.69
H -4.13 1.22 -0.89
H 1.72 -1.62 2.29
C 1.82 -0.55 2.13
H 2.16 3.25 1.57
H -1.32 -0.04 2.61
H -0.59 -1.51 1.99
C -0.73 -0.86 -3.20
C 3.20 1.41 1.99
H 0.60 -2.21 -4.17
C 0.68 0.21 1.88

Rotational constants (GHz): 0.693, 0.293, 0.245

### BrCCCBr, C3H6Br2

11
C3H6Br2
H 1.12 -0.35 -1.08
C -0.42 -1.20 0.14
H -0.55 -2.09 -0.47
H 0.78 2.01 -0.50
H -0.52 0.14 -1.50
C 0.36 1.22 0.12
C 0.16 -0.05 -0.67
H 0.98 1.07 0.99
H -1.36 -0.93 0.61
Br 0.77 -1.74 1.58
Br -1.33 1.93 0.78

Rotational constants (GHz): 4.770, 0.644, 0.611

### C#CN1CCN=N1, C4H5N3

12
C4H5N3
H -2.30 -0.76 -0.51
H -1.74 -1.76 0.84
H 3.48 1.94 -0.42
C 1.38 1.13 -0.22
H -0.07 -1.08 -1.37
N -0.70 1.12 0.87
N -1.62 0.33 1.12
C -1.53 -0.87 0.25
C 2.50 1.55 -0.33
C -0.13 -0.81 -0.32
H 0.59 -1.39 0.25
N 0.13 0.63 -0.16

Rotational constants (GHz): 8.023, 2.051, 1.690

### N#C/C=C/[C@H]1C[C@H]1O, C6H7NO

15
C6H7NO
H 1.16 0.42 0.70
C -0.96 1.40 -0.84
C -0.27 0.41 -1.70
H -1.59 -0.67 -0.27
H -1.97 1.68 -1.08
O 1.08 0.64 -1.93
C -0.73 -0.01 -0.31
H -0.33 2.17 -0.42
C 0.17 -1.12 1.71
C 1.17 -1.29 2.71
C 0.28 -0.21 0.73
H 1.52 -0.20 -2.06
H -0.70 -1.77 1.78
H -0.82 -0.02 -2.53
N 1.99 -1.43 3.52

Rotational constants (GHz): 5.553, 0.921, 0.845

### N#C/C=C/[C@H]1C[C@@H]1O, C6H7NO

15
C6H7NO
H -1.45 -0.74 -0.04
C 0.14 1.24 1.13
H 1.66 1.21 2.31
C 0.04 -1.87 -0.98
H 1.05 -1.94 -1.34
H -0.65 0.90 1.79
C -0.42 -0.76 -0.37
O 1.22 1.86 1.76
H 1.44 0.37 -0.42
C -0.24 1.80 -0.18
H 0.38 2.59 -0.56
N -1.47 -3.94 -1.36
C 0.40 0.42 -0.11
C -0.80 -3.00 -1.19
H -1.29 1.85 -0.44

Rotational constants (GHz): 7.918, 0.776, 0.752